# Isomers, calculated (gas phase, 298.15 K)

## C3H6O (±0.2 kcal/mol)

isomer	enthalpy above the lowest of these (kcal/mol)
C/C=C\O	0.0
C=CCO	5.8

## C9H8BNO3 (±0.6 kcal/mol)

isomer	enthalpy above the lowest of these (kcal/mol)
OB(O)c1nccc2c(O)cccc12	0.0
OB(O)c1ccc(-c2ccncc2)o1	16.5
C#Cc1cc(/C=N/O)ccc1B(O)O	75.8

## C9H15N3O4 (±0.7 kcal/mol)

isomer	enthalpy above the lowest of these (kcal/mol)
CC(=O)N[C@H]1[C@H](C)[C@@](/C=N/O)(C(N)=O)[C@@H]1O	0.0
CCOCC(C)(C)N(O)C(=O)c1conn1	60.2